## Electron affinities of radicals (calculated, isolated molecules, 298.15 K, machine-learned potential, ±2 kJ/mol)

radical	anion	electron affinity (kJ/mol)
[NH]c1ccccc1Br	[NH-]c1ccccc1Br	183.9
C=Cc1cccc(C(=O)[N]CC(=O)O)c1	C=Cc1cccc(C(=O)[N-]CC(=O)O)c1	378.7
C=Cc1cccc(C(=O)N[CH]C(=O)O)c1	C=Cc1cccc(C(=O)N[CH-]C(=O)O)c1	187.0
C=Cc1cccc(C(=O)NCC([O])=O)c1	C=Cc1cccc(C(=O)NCC(=O)[O-])c1	401.3
N#C[CH]SCC1CC1	N#C[CH-]SCC1CC1	172.7
C1=CC(C2CO2)=N[N]1	c1cc(C2CO2)n[n-]1	297.6